Relaxed molecules, calculated positions (bohr). Atoms in the order of the SMILES, hydrogens last

atom x y z
O1 2.589 -1.208 -0.761
C2 0.407 -0.382 0.400
O3 -0.594 -2.326 1.857
O4 0.841 1.643 2.040
C5 -1.437 0.352 -1.670
F6 -0.606 2.559 -2.808
H7 3.725 -1.733 0.559
H8 -1.392 -1.557 3.295
H9 1.283 3.080 1.016
H10 -1.534 -1.131 -3.087
H11 -3.284 0.708 -0.843

Bonds of each atom but hydrogen, with their lengths:
O1: C2 2.606, H7 1.819
C2: O1 2.606, O3 2.628, O4 2.642, C5 2.868
O3: C2 2.628, H8 1.815
O4: C2 2.642, H9 1.819
C5: C2 2.868, F6 2.618, H10 2.053, H11 2.055
F6: C5 2.618

SMILES: OC(O)(O)CF

atom x y z
C1 -6.608 1.065 -3.213
C2 -7.236 -1.364 -3.058
C3 -6.097 -3.154 -1.183
N4 -8.043 -4.381 0.237
O5 -4.614 -5.031 -2.462
C6 -2.354 -4.089 -3.574
C7 -0.507 -3.141 -1.656
C8 0.455 -0.803 -1.720
C9 2.281 0.309 0.038
C10 3.137 -0.928 2.222
C11 4.847 0.204 3.832
C12 5.768 2.626 3.312
O13 7.438 3.573 5.015
C14 8.378 6.029 4.547
C15 4.950 3.892 1.161
C16 3.217 2.720 -0.442
H17 -7.457 2.307 -4.594
H18 -5.234 1.875 -1.932
H19 -8.602 -2.180 -4.351
H20 -4.878 -2.113 0.119
H21 -7.262 -5.633 1.451
H22 -9.177 -5.373 -0.944
H23 -1.574 -5.697 -4.596
H24 -2.776 -2.595 -4.939
H25 0.026 -4.462 -0.183
H26 -0.156 0.435 -3.240
H27 2.446 -2.796 2.673
H28 5.500 -0.744 5.518
H29 9.641 6.457 6.103
H30 9.425 6.100 2.772
H31 6.852 7.414 4.497
H32 5.627 5.760 0.708
H33 2.586 3.719 -2.113

Bonds of each atom but hydrogen, with their lengths:
C1: C2 2.514, H17 2.042, H18 2.046
C2: C1 2.514, C3 2.831, H19 2.050
C3: C2 2.831, N4 2.703, O5 2.713, H20 2.065
N4: C3 2.703, H21 1.911, H22 1.914
O5: C3 2.713, C6 2.689
C6: O5 2.689, C7 2.826, H23 2.059, H24 2.067
C7: C6 2.826, C8 2.529, H25 2.049
C8: C7 2.529, C9 2.768, H26 2.053
C9: C8 2.768, C10 2.652, C16 2.630
C10: C9 2.652, C11 2.607, H27 2.042
C11: C10 2.607, C12 2.643, H28 2.041
C12: C11 2.643, O13 2.566, C15 2.627
O13: C12 2.566, C14 2.671
C14: O13 2.671, H29 2.049, H30 2.062, H31 2.061
C15: C12 2.627, C16 2.636, H32 2.038
C16: C9 2.630, C15 2.636, H33 2.047

Double bonds: C1=C2, C7=C8
Aromatic bonds: C9:C10, C9:C16, C10:C11, C11:C12, C12:C15, C15:C16

C3 [C@@H]: H20, N4, O5 clockwise seen from C2
C7=C8 E: C6 and C9 on opposite sides

SMILES: C=C[C@@H](N)OC/C=C/c1ccc(OC)cc1